**Heats of reaction, calculated (gas phase, 298.15 K, ±0.6 kcal/mol)**

reaction: type; heat of reaction (kcal/mol); ΔG (kcal/mol)
- CC(=O)Oc1ccc(Br)nc1 + chlorine (ClCl) ⇌ CC(=O)Oc1ccc(Br)nc1Cl + hydrogen chloride (Cl): chlorination of the aromatic ring; -29.6; -28.9
- CC(=O)Oc1ccc(Br)nc1 + chlorine (ClCl) ⇌ O=C(CCl)Oc1ccc(Br)nc1 + hydrogen chloride (Cl): chlorination of a saturated carbon; -22.0; -20.9
- O=C(O)C1COC(CO)C1 + methane (C) ⇌ CC1COC(CO)C1 + formic acid (O=CO): exchange of groups with methane; 8.4; 6.2
- O=C(O)C1COC(CO)C1 ⇌ O=CC1CC(C(=O)O)CO1 + hydrogen ([H][H]): loss of hydrogen from the alcohol; 20.4; 11.6
- CC1(C(=O)O)CCCCCC1 + methanol (CO) ⇌ COC(=O)C1(C)CCCCCC1 + water (O): esterification with methanol; -4.8; -3.6
- CC1(C(=O)O)CCCCCC1 + chlorine (ClCl) ⇌ CC1(C(=O)O)CCCCCC1Cl + hydrogen chloride (Cl): chlorination of a saturated carbon; -29.9; -29.0
- C=CCOC(C=C)[N+](=O)[O-] + 3 hydrogen ([H][H]) ⇌ C=CCOC(N)C=C + 2 water (O): reduction of the nitro group with hydrogen; -107.5; -103.8
- C=CCOC(C=C)[N+](=O)[O-] + hydrogen chloride (Cl) ⇌ C=CCOC(C(C)Cl)[N+](=O)[O-]: addition of hydrogen chloride to the C=C bond; -17.1; -6.3
- C=NOC(=O)Cc1ccccc1 + chlorine (ClCl) ⇌ C=NOC(=O)C(Cl)c1ccccc1 + hydrogen chloride (Cl): chlorination of a saturated carbon; -25.0; -24.8
- C=NOC(=O)Cc1ccccc1 + hydrogen ([H][H]) ⇌ CNOC(=O)Cc1ccccc1: hydrogenation of the C=N bond; -22.6; -14.2
- CCNC(=O)C(N)S + methane (C) ⇌ CC(N)S + CCNC=O: exchange of groups with methane; 8.5; 5.9
- CCNC(=O)C(N)S + chlorine (ClCl) ⇌ CCNC(=O)C(N)(S)Cl + hydrogen chloride (Cl): chlorination of a saturated carbon; -30.6; -29.7
- CC(=O)CC(=O)C=CF + methane (C) ⇌ CC(=O)C=CF + acetone (CC(C)=O): exchange of groups with methane; 1.6; -1.5
- CC(=O)CC(=O)C=CF + methanol (CO) ⇌ COC(O)(C=CF)CC(C)=O: addition of methanol to the carbonyl group; -8.8; 4.4
- CCCC(O)CN + methane (C) ⇌ CCCC(C)O + methylamine (CN): exchange of groups with methane; 7.2; 4.9
- CCCC(O)CN ⇌ CCCC(=O)CN + hydrogen ([H][H]): loss of hydrogen from the alcohol; 15.6; 6.1